Reaction enthalpies from bond strengths, calculated (gas phase, 298.15 K, bond dissociation enthalpies in kJ/mol, ±2 kJ/mol)

CCC1CCCC(C(C)(C)C)O1 + hydrogen bromide (Br) -> bromomethane (CBr) + CC1CCCC(C(C)(C)C)O1
Broken: C-C in CCC1CCCC(C(C)(C)C)O1 380.7, Br-H in hydrogen bromide (Br) 364.7
Formed: C-Br in bromomethane (CBr) 293.5, C-H in CC1CCCC(C(C)(C)C)O1 430.2
ΔH = 745.4 - 723.7 = 21.7 kJ/mol